Vibrations (calculated, isolated molecules, harmonic):

O=C1N[C@H](CF)[C@@H]1C1CCC1, C8H12FNO

Vibrational wavenumbers, cm⁻¹: 59, 76, 88, 110, 123, 186, 217, 301, 378, 407, 451, 500, 536, 624, 735, 765, 773, 804, 886, 894, 926, 946, 948, 963, 1008, 1039, 1062, 1078, 1122, 1153, 1166, 1190, 1210, 1214, 1256, 1260, 1267, 1271, 1280, 1290, 1298, 1350, 1373, 1380, 1392, 1447, 1484, 1491, 1510, 1519, 1845, 3043, 3057, 3064, 3066, 3068, 3071, 3079, 3116, 3126, 3138, 3140, 3626
Zero-point energy: 5.285 eV
Entropy at 298.15 K (vibrations below 60 cm^-1 counted as 60): 429.3 J/(mol K)
Rotational constants (GHz): 1.655, 0.805, 0.626

O=C1N[C@H](CF)[C@H]1O, C4H6FNO2

Vibrational wavenumbers, cm⁻¹: 74, 105, 160, 175, 262, 332, 366, 418, 520, 587, 714, 742, 879, 931, 1014, 1060, 1088, 1131, 1154, 1203, 1212, 1258, 1281, 1336, 1356, 1388, 1416, 1453, 1510, 1863, 3037, 3059, 3093, 3122, 3625, 3819
Zero-point energy: 2.898 eV
Entropy at 298.15 K (vibrations below 60 cm^-1 counted as 60): 370.0 J/(mol K)
Rotational constants (GHz): 3.763, 1.361, 1.073